Computed conformers (gas phase, atoms numbered as in the SMILES, hydrogens last, machine-learned potential, ±0.4 kJ/mol):

**C(=C/[C@H]1CN[C@@H]2CCCCN[C@H]2C1)/c1cccc2cnccc12**

| conformer | shape | energy above the lowest (kJ/mol) |
| --- | --- | --- |
| 1 | C1-C2-C3-C4 130°; C2-C1-C14-C15 115°; C2 on C3 equatorial; C7 on C6 equatorial; N11 on C12 equatorial | 0.00 |
| 2 | C1-C2-C3-C4 123°; C2-C1-C14-C15 -82°; C2 on C3 equatorial; C7 on C6 equatorial; N11 on C12 equatorial | 1.08 |
| 3 | C1-C2-C3-C4 128°; C2-C1-C14-C15 48°; C2 on C3 equatorial; C7 on C6 equatorial; N11 on C12 equatorial | 2.06 |
| 4 | C1-C2-C3-C4 119°; C2-C1-C14-C15 54°; C2 on C3 equatorial; C7 on C6 equatorial; N11 on C12 equatorial | 3.20 |
| 5 | C1-C2-C3-C4 152°; C2-C1-C14-C15 -68°; C2 on C3 equatorial; C7 on C6 equatorial; N11 on C12 equatorial | 5.08 |

**C(=C/[C@H]1CN[C@@H]2CCCCN[C@@H]2C1)/c1cccc2cnccc12**

| conformer | shape | energy above the lowest (kJ/mol) |
| --- | --- | --- |
| 1 | C1-C2-C3-C4 177°; C2-C1-C14-C15 -49°; C2 on C3 equatorial; C7 on C6 equatorial; N11 on C12 axial | 0.00 |
| 2 | C1-C2-C3-C4 127°; C2-C1-C14-C15 46°; C2 on C3 equatorial; C7 on C6 equatorial; N11 on C12 axial | 0.62 |
| 3 | C1-C2-C3-C4 -14°; C2-C1-C14-C15 95°; C2 on C3 equatorial; C7 on C6 equatorial; N11 on C12 axial | 5.98 |
| 4 | C1-C2-C3-C4 -117°; C2-C1-C14-C15 -96°; C2 on C3 equatorial; C7 on C6 equatorial; N11 on C12 axial | 7.39 |

**CP(C)c1nncc(NCC(C)(C)C)c1O[C@H](/C=N\O)NO**

| conformer | shape | energy above the lowest (kJ/mol) |
| --- | --- | --- |
| 1 | C1-P2-C4-N5 -8°; C7-C8-N9-C10 -1°; C8-N9-C10-C11 -98°; N9-C10-C11-C12 61°; C8-C15-O16-C17 -71°; hydrogen bond N9-H···O22 2.06 Å | 0.00 |
| 2 | C1-P2-C4-N5 105°; C7-C8-N9-C10 -11°; C8-N9-C10-C11 106°; N9-C10-C11-C12 62°; C8-C15-O16-C17 107° | 5.02 |
| 3 | C1-P2-C4-N5 50°; C7-C8-N9-C10 -9°; C8-N9-C10-C11 -95°; N9-C10-C11-C12 180°; C8-C15-O16-C17 84°; hydrogen bond N9-H···O20 2.05 Å | 13.05 |
| 4 | C1-P2-C4-N5 17°; C7-C8-N9-C10 -22°; C8-N9-C10-C11 -88°; N9-C10-C11-C12 60°; C8-C15-O16-C17 113° | 15.00 |
| 5 | C1-P2-C4-N5 -4°; C7-C8-N9-C10 -7°; C8-N9-C10-C11 -97°; N9-C10-C11-C12 -178°; C8-C15-O16-C17 101° | 24.14 |

**C=C[C@H](CC)O/C=C/CC(=O)O**

| conformer | shape | energy above the lowest (kJ/mol) |
| --- | --- | --- |
| 1 | C1-C2-C3-C4 -113°; C2-C3-C4-C5 177°; C2-C3-O6-C7 -77°; C3-O6-C7-C8 -1°; C7-C8-C9-C10 -129° | 0.00 |
| 2 | C1-C2-C3-C4 -108°; C2-C3-C4-C5 66°; C2-C3-O6-C7 -76°; C3-O6-C7-C8 1°; C7-C8-C9-C10 113° | 1.64 |
| 3 | C1-C2-C3-C4 -117°; C2-C3-C4-C5 177°; C2-C3-O6-C7 -69°; C3-O6-C7-C8 165°; C7-C8-C9-C10 125° | 3.36 |
| 4 | C1-C2-C3-C4 -102°; C2-C3-C4-C5 -59°; C2-C3-O6-C7 -72°; C3-O6-C7-C8 -2°; C7-C8-C9-C10 -117° | 4.42 |
| 5 | C1-C2-C3-C4 -106°; C2-C3-C4-C5 -58°; C2-C3-O6-C7 -160°; C3-O6-C7-C8 3°; C7-C8-C9-C10 122° | 4.85 |

**C=C[C@H](CC)O/C=C\CC(=O)O**

| conformer | shape | energy above the lowest (kJ/mol) |
| --- | --- | --- |
| 1 | C1-C2-C3-C4 116°; C2-C3-C4-C5 175°; C2-C3-O6-C7 -76°; C3-O6-C7-C8 167°; C7-C8-C9-C10 -127° | 0.00 |
| 2 | C1-C2-C3-C4 -118°; C2-C3-C4-C5 66°; C2-C3-O6-C7 -68°; C3-O6-C7-C8 170°; C7-C8-C9-C10 -147° | 0.71 |
| 3 | C1-C2-C3-C4 -119°; C2-C3-C4-C5 65°; C2-C3-O6-C7 -69°; C3-O6-C7-C8 -172°; C7-C8-C9-C10 144° | 0.82 |
| 4 | C1-C2-C3-C4 -120°; C2-C3-C4-C5 178°; C2-C3-O6-C7 -69°; C3-O6-C7-C8 179°; C7-C8-C9-C10 -77° | 2.40 |
| 5 | C1-C2-C3-C4 -118°; C2-C3-C4-C5 65°; C2-C3-O6-C7 -68°; C3-O6-C7-C8 168°; C7-C8-C9-C10 -116° | 3.02 |

**O=S(=O)(Nc1ccccn1)c1nnon1**

| conformer | shape | energy above the lowest (kJ/mol) |
| --- | --- | --- |
| 1 | O1-S2-N4-C5 171°; S2-N4-C5-C6 33°; O1-S2-C11-N12 -47° | 0.00 |
| 2 | O1-S2-N4-C5 -174°; S2-N4-C5-C6 -41°; O1-S2-C11-N12 -175° | 2.62 |
| 3 | O1-S2-N4-C5 -176°; S2-N4-C5-C6 -33°; O1-S2-C11-N12 -79° | 2.75 |
| 4 | O1-S2-N4-C5 53°; S2-N4-C5-C6 -168°; O1-S2-C11-N12 -159° | 8.89 |